## Computed bonds broken and formed (gas phase, 298.15 K, bond dissociation enthalpies in kcal/mol, ±0.5 kcal/mol)

CCC(C)C(N)=O + ammonia (N) → methylamine (CN) + CCCC(N)=O: ΔH 12.3 kcal/mol
  broken: C-C in CCC(C)C(N)=O 83.8, N-H in ammonia (N) 107.2
  formed: C-N in methylamine (CN) 84.2, C-H in CCCC(N)=O 94.5

CCC(C)CC + chloromethane (CCl) → methane (C) + CCC(C)CCCl: ΔH -5.2 kcal/mol
  broken: H-C in CCC(C)CC 101.1, C-Cl in chloromethane (CCl) 83.6
  formed: H-C in methane (C) 104.7, C-Cl in CCC(C)CCCl 85.2